Calculated electron affinities of radicals (isolated molecules, 298.15 K, ±0.6 kcal/mol)

radical: anion, electron affinity (kcal/mol)
[CH2]C(=O)Nc1nccc(C2CC2)n1: [CH2-]C(=O)Nc1nccc(C2CC2)n1, 45.6
[CH2]C(=O)C=NOC(=O)Cc1ccc([N+](=O)[O-])cc1: [CH2-]C(=O)C=NOC(=O)Cc1ccc([N+](=O)[O-])cc1, 59.1
CC(=O)[N]c1nccc(C2CC2)n1: CC(=O)[N-]c1nccc(C2CC2)n1, 69.4
CC(=O)C=NOC(=O)[CH]c1ccc([N+](=O)[O-])cc1: CC(=O)C=NOC(=O)[CH-]c1ccc([N+](=O)[O-])cc1, 73.5
CN(C)CC=CC([O])=O: CN(C)CC=CC(=O)[O-], 79.2